Proton affinities (calculated, gas phase, 298.15 K, ±0.02 eV)

NC(=O)c1cnccc1C1CC1

ion formed	atom	proton affinity (eV)
NC(=O)c1c[nH+]ccc1C1CC1	N	9.805
NC(=[OH+])c1cnccc1C1CC1	O	9.299

Cc1cccc(C(=O)NCCc2ccccc2)c1

ion formed	atom	proton affinity (eV)
Cc1cccc(C(=[OH+])NCCc2ccccc2)c1	O	9.679

CC(=O)OC1CCC(CO)CC1

ion formed	atom	proton affinity (eV)
CC(=[OH+])OC1CCC(CO)CC1	O	8.832